Distorted molecules, calculated positions (Å), displacements from the relaxed shape (Å), forces (kcal/mol/Å, ±0.2) and work on the way back, half of force times distance (kcal/mol). Atoms in the order of the SMILES, hydrogens last

CC(=O)/C=C\B(O)O

15
positions, displacements, forces, work
C -1.431 -2.139 0.683 0.000 0.000 0.000 0.0 -0.1 0.0 0.0
C -0.417 -1.048 0.487 0.000 0.000 0.000 -0.4 0.3 -0.3 0.0
O 0.644 -1.073 1.092 0.000 0.000 0.000 0.3 -0.3 0.3 0.0
C -0.804 0.019 -0.470 0.000 0.000 0.000 0.1 -1.0 0.5 0.0
C -0.091 1.105 -0.820 0.000 0.000 0.000 0.2 2.1 -1.3 0.0
B 1.334 1.623 -0.375 0.000 0.000 0.000 6.8 2.2 2.3 0.0
O 2.169 1.015 0.488 0.000 0.000 0.000 -0.3 -2.7 2.0 0.0
O 1.698 2.803 -0.958 0.000 0.000 0.000 103.3 39.0 32.0 0.0
H -2.370 -1.710 1.034 0.000 0.000 0.000 -0.1 0.1 0.0 0.0
H -1.063 -2.866 1.399 0.000 0.000 0.000 0.0 0.0 -0.1 0.0
H -1.639 -2.624 -0.272 0.000 0.000 0.000 0.0 0.0 0.1 0.0
H -1.781 -0.130 -0.918 0.000 0.000 0.000 0.1 0.2 0.1 0.0
H -0.582 1.751 -1.543 0.000 0.000 0.000 -0.1 -0.2 0.1 0.0
H 1.771 0.194 0.829 0.000 0.000 0.000 0.5 0.5 -0.1 0.0
H 2.739 3.137 -0.596 0.173 0.056 0.061 -110.3 -40.1 -35.3 11.7

Sum of the work: 11.7 kcal/mol. Energy above the relaxed shape: 14.6 kcal/mol

FCCOCOCF

16
positions, displacements, forces, work
F 2.202 -0.995 1.402 0.000 0.000 0.000 0.2 -0.5 0.4 0.0
C 2.235 0.349 1.055 0.000 0.000 0.000 0.0 0.5 -0.6 0.0
C 1.174 0.642 0.030 0.000 0.000 0.000 0.0 0.1 -0.1 0.0
O -0.128 0.534 0.583 0.000 0.000 0.000 0.5 0.7 0.9 0.0
C -0.730 -0.709 0.373 0.000 0.000 0.000 -0.8 -0.5 -3.6 0.0
O -1.124 -0.884 -0.975 0.000 0.000 0.000 15.5 -4.6 2.0 0.0
C -2.179 -0.079 -1.343 0.000 0.000 0.000 69.7 38.1 -41.0 0.0
F -3.260 -0.501 -0.825 0.094 0.038 -0.046 -101.7 -40.8 49.1 6.7
H 2.067 0.927 1.961 0.000 0.000 0.000 -0.1 -0.1 0.0 0.0
H 3.225 0.565 0.651 0.000 0.000 0.000 -0.1 0.0 0.1 0.0
H 1.283 -0.018 -0.832 0.000 0.000 0.000 -0.2 -0.1 0.0 0.0
H 1.297 1.671 -0.310 0.000 0.000 0.000 0.0 0.0 0.1 0.0
H -1.596 -0.741 1.030 0.000 0.000 0.000 0.2 0.3 0.8 0.0
H -0.049 -1.529 0.580 0.000 0.000 0.000 0.0 -0.3 0.5 0.0
H -2.046 0.948 -1.003 0.000 0.000 0.000 8.6 4.3 -3.9 0.0
H -2.279 -0.147 -2.422 0.000 0.000 0.000 8.1 3.1 -4.8 0.0

Sum of the work: 6.7 kcal/mol. Energy above the relaxed shape: 5.9 kcal/mol